## Tautomeric equilibria (computed, gas phase, 298.15 K, ±0.3 to 0.9 kcal/mol)

tautomer A: tautomer B; ΔH (A to B) (kcal/mol); ΔG (A to B) (kcal/mol)
- COC=C(O)C1CO1: COCC(=O)C1CO1; -6.0; -5.5
- COCC(O)=C1CO1: COCC(=O)C1CO1; -19.0; -18.8
- CCOC1(C(O)=Nc2c[nH]c([Si](C)(C)C)n2)CCCCC1: CCOC1(C(=O)Nc2cnc([Si](C)(C)C)[nH]2)CCCCC1; -8.0; -8.0
- CCOC1(C(O)=Nc2cnc([Si](C)(C)C)[nH]2)CCCCC1: CCOC1(C(=O)Nc2cnc([Si](C)(C)C)[nH]2)CCCCC1; -13.4; -13.3
- CC(C)COC(O)=C(N)N(C)C: CC(C)COC(=O)C(N)N(C)C; -25.0; -25.0
- CC(C)COC(O)C(=N)N(C)C: CC(C)COC(=O)C(N)N(C)C; -10.4; -10.3
- CC(C)CCN=O: CC(C)CC=NO; -15.9; -15.9
- C1=CC(=Cc2ccccc2)NC(C2CC2)=C1: c1ccc(Cc2cccc(C3CC3)n2)cc1; -19.3; -19.0
- CC(O)=CCC1CC1: CC(=O)CCC1CC1; -10.7; -11.5
- C=C(O)CCC1CC1: CC(=O)CCC1CC1; -11.9; -12.5